Geometry (computed, isolated molecules, Å, at the energy minimum)

N#CC/C=C/C=C\C=C/[C@@H]1CO1, C10H11NO

23
N#CC/C=C/C=C\C=C/[C@@H]1CO1
C 2.315 1.047 -1.873
H 3.944 1.192 -0.490
C -0.600 -0.695 0.906
H -3.664 -1.051 3.463
C -3.958 -1.368 2.470
C 3.736 1.400 -1.539
H -4.980 -1.156 2.183
C 1.462 0.520 -0.984
H 1.806 0.353 0.029
H 0.391 -0.532 1.307
C 4.024 2.813 -1.801
H 1.992 1.235 -2.890
H -3.252 -1.372 0.403
C -0.821 -0.363 -0.488
O -3.470 -2.646 2.077
H -1.801 -0.562 -0.898
N 4.239 3.928 -2.020
H 4.432 0.807 -2.136
C -2.930 -1.481 1.430
C 0.097 0.169 -1.323
C -1.524 -1.189 1.749
H -1.240 -1.410 2.771
H -0.199 0.361 -2.348

Rotational constants (GHz): 4.131, 0.224, 0.222

N#CC/C=C/C=C\C=C\[C@@H]1CO1, C10H11NO

23
N#CC/C=C/C=C\C=C\[C@@H]1CO1
C 0.048 1.443 0.058
H -0.491 4.059 -1.943
C -0.248 2.717 -0.239
H -0.157 0.688 -0.691
C 1.094 -2.617 1.346
H -2.774 2.103 -1.184
H 0.300 -4.597 1.159
H 1.877 -4.390 0.433
H 0.301 -1.303 -0.074
H 1.544 -2.727 2.326
N -0.215 -3.551 -1.751
H -2.814 3.351 -2.541
H 0.834 1.857 2.024
C 0.285 -3.715 -0.722
H 1.389 -0.347 2.681
C -2.227 2.730 -1.877
O -1.093 2.107 -2.478
C 0.913 -3.900 0.585
C 0.634 1.054 1.324
C 0.749 -1.400 0.907
H -0.040 3.507 0.475
C 0.949 -0.203 1.701
C -0.860 3.132 -1.517

Rotational constants (GHz): 1.406, 0.395, 0.315

N#CC\C=C/C=C/C=C/[C@@H]1CO1, C10H11NO

23
N#CC\C=C/C=C/C=C/[C@@H]1CO1
C -0.643 -0.207 -0.305
H -0.142 3.408 -3.009
H -0.110 -5.105 2.855
C -0.737 -4.490 2.223
C 2.462 3.840 -2.061
H 0.712 1.329 0.120
H -1.102 -4.954 1.315
H 0.146 -2.618 2.949
C 1.216 3.692 -1.302
C -0.044 0.971 -0.568
C 0.178 2.940 -2.087
H 0.854 4.694 -1.064
C -0.361 1.762 -1.739
N 3.435 3.953 -2.673
H -1.112 1.342 -2.399
O -1.689 -3.684 2.912
H -1.398 -0.580 -0.989
C -0.923 -2.202 1.101
C -0.585 -3.032 2.263
C -0.335 -1.023 0.847
H 1.446 3.202 -0.360
H 0.421 -0.650 1.532
H -1.689 -2.588 0.437

Rotational constants (GHz): 3.287, 0.223, 0.215